## Bond lengths and angles, computed (gas phase, atoms numbered as in the SMILES, hydrogens last)

### OB(O)c1n[nH]cc1OC(F)(F)F

bond: length (Å)
- O1-B2: 1.354
- B2-O3: 1.356
- B2-C4: 1.568
- C4:N5: 1.339
- N5:N6: 1.337
- N6:C7: 1.352
- C7:C8: 1.374
- C8-O9: 1.387
- O9-C10: 1.354
- C10-F11: 1.317
- C10-F12: 1.328
- C10-F13: 1.333
- C8:C4: 1.407
- O1-H14: 0.960
- O3-H15: 0.958
- N6-H16: 1.003
- C7-H17: 1.074

angle: value (degrees)
- O1-B2-O3: 117.9
- O1-B2-C4: 119.9
- O3-B2-C4: 122.2
- B2-C4-N5: 120.1
- B2-C4-C8: 131.2
- N5-C4-C8: 108.7
- C4-N5-N6: 105.7
- N5-N6-C7: 113.7
- N6-C7-C8: 104.4
- C7-C8-O9: 128.2
- C7-C8-C4: 107.5
- O9-C8-C4: 124.2
- C8-O9-C10: 115.8
- O9-C10-F11: 107.4

### OB(O)c1n[nH]nc1SCC(F)F

bond: length (Å)
- O1-B2: 1.359
- B2-O3: 1.356
- B2-C4: 1.555
- C4:N5: 1.342
- N5:N6: 1.312
- N6:N7: 1.331
- N7:C8: 1.333
- C8-S9: 1.743
- S9-C10: 1.801
- C10-C11: 1.508
- C11-F12: 1.361
- C11-F13: 1.357
- C8:C4: 1.416
- O1-H14: 0.960
- O3-H15: 0.960
- N6-H16: 1.004
- C10-H17: 1.087
- C10-H18: 1.089
- C11-H19: 1.087

angle: value (degrees)
- O1-B2-O3: 120.6
- O1-B2-C4: 121.2
- O3-B2-C4: 118.2
- B2-C4-N5: 120.3
- B2-C4-C8: 132.7
- N5-C4-C8: 107.0
- C4-N5-N6: 104.4
- N5-N6-N7: 116.4
- N6-N7-C8: 102.9
- N7-C8-S9: 123.7
- N7-C8-C4: 109.3
- S9-C8-C4: 127.0
- C8-S9-C10: 99.4
- S9-C10-C11: 113.0

### OB(O)c1nc(/C=N\c2ccnnn2)ncc1COC(F)(F)F

bond: length (Å)
- O1-B2: 1.354
- B2-O3: 1.351
- B2-C4: 1.590
- C4:N5: 1.345
- N5:C6: 1.330
- C6-C7: 1.486
- C7=N8: 1.271
- N8-C9: 1.392
- C9:C10: 1.389
- C10:C11: 1.374
- C11:N12: 1.343
- N12:N13: 1.317
- N13:N14: 1.323
- C6:N15: 1.334
- N15:C16: 1.331
- C16:C17: 1.391
- C17-C18: 1.496
- C18-O19: 1.441
- O19-C20: 1.340
- C20-F21: 1.335
- C20-F22: 1.319
- C20-F23: 1.340
- C17:C4: 1.399
- N14:C9: 1.338
- O1-H24: 0.960
- O3-H25: 0.965
- C7-H26: 1.085
- C10-H27: 1.079
- C11-H28: 1.081
- C16-H29: 1.084
- C18-H30: 1.086
- C18-H31: 1.090

angle: value (degrees)
- O1-B2-O3: 121.6
- O1-B2-C4: 120.3
- O3-B2-C4: 118.1
- B2-C4-N5: 112.7
- B2-C4-C17: 127.4
- N5-C4-C17: 119.9
- C4-N5-C6: 117.9
- N5-C6-C7: 118.8
- N5-C6-N15: 126.4
- C7-C6-N15: 114.7
- C6-C7-N8: 127.6
- C7-N8-C9: 122.0
- N8-C9-C10: 120.9
- N8-C9-N14: 117.1

### OB(O)c1nc(OC2CCCCC2)cc2ncncc12

bond: length (Å)
- O1-B2: 1.354
- B2-O3: 1.359
- B2-C4: 1.585
- C4:N5: 1.336
- N5:C6: 1.343
- C6-O7: 1.342
- O7-C8: 1.439
- C8-C9: 1.518
- C9-C10: 1.527
- C10-C11: 1.525
- C11-C12: 1.525
- C12-C13: 1.526
- C6:C14: 1.384
- C14:C15: 1.395
- C15:N16: 1.369
- N16:C17: 1.306
- C17:N18: 1.366
- N18:C19: 1.311
- C19:C20: 1.420
- C20:C4: 1.413
- C13-C8: 1.515
- C20:C15: 1.415
- O1-H21: 0.966
- O3-H22: 0.960
- C8-H23: 1.092
- C9-H24: 1.090
- C9-H25: 1.094
- C10-H26: 1.095
- C10-H27: 1.090
- C11-H28: 1.091
- C11-H29: 1.094
- C12-H30: 1.090
- C12-H31: 1.094
- C13-H32: 1.093
- C13-H33: 1.090
- C14-H34: 1.079
- C17-H35: 1.082
- C19-H36: 1.081

angle: value (degrees)
- O1-B2-O3: 120.6
- O1-B2-C4: 117.6
- O3-B2-C4: 121.7
- B2-C4-N5: 111.8
- B2-C4-C20: 127.2
- N5-C4-C20: 121.0
- C4-N5-C6: 119.7
- N5-C6-O7: 119.3
- N5-C6-C14: 123.6
- O7-C6-C14: 117.0
- C6-O7-C8: 119.0
- O7-C8-C9: 110.9
- O7-C8-C13: 106.3
- C9-C8-C13: 111.3